Calculated bond strengths (gas phase, 298.15 K, some bonds left out, ±2 kJ/mol)

CC(=O)Nc1cccnc1Cl

bond  radicals formed                              bond dissociation enthalpy (kJ/mol)
C-H   CC(=O)Nc1c[c]cnc1Cl + [H] (hydrogen atom)    477
C-H   CC(=O)Nc1[c]ccnc1Cl + [H] (hydrogen atom)    473
C-N   CC([NH])=O + Clc1[c]cccn1                    473
C-H   CC(=O)Nc1cc[c]nc1Cl + [H] (hydrogen atom)    458
N-H   CC(=O)[N]c1cccnc1Cl + [H] (hydrogen atom)    420
C-H   [CH2]C(=O)Nc1cccnc1Cl + [H] (hydrogen atom)  410
C-Cl  CC(=O)Nc1[c]nccc1 + [Cl] (chlorine atom)     389
C-C   [CH3] (methyl radical) + O=[C]Nc1cccnc1Cl    373
C-N   C[C]=O (acetyl radical) + [NH]c1cccnc1Cl     353

C#CC(O)C(=O)OCC=O

bond  radicals formed                               bond dissociation enthalpy (kJ/mol)
C-H   [C]#CC(O)C(=O)OCC=O + [H] (hydrogen atom)     558
O-H   C#CC([O])C(=O)OCC=O + [H] (hydrogen atom)     464
C-C   [C]#C + O=CCOC(=O)[CH]O                       440
C-O   C#CC(O)[C]=O + [O]CC=O                        422
C-H   C#CC(O)C(=O)OC[C]=O + [H] (hydrogen atom)     376
C-H   C#CC(O)C(=O)O[CH]C=O + [H] (hydrogen atom)    375
C-C   C#CC(O)C(=O)O[CH2] + [CH]=O (formyl radical)  339
C-O   C#C[CH]C(=O)OCC=O + [OH] (hydroxyl radical)   327
C-C   C#C[CH]O + O=[C]OCC=O                         322
C-H   C#C[C](O)C(=O)OCC=O + [H] (hydrogen atom)     316